Computed conformers (gas phase, atoms numbered as in the SMILES, hydrogens last, machine-learned potential, ±0.4 kJ/mol)

NCC(=O)C[C@H](O)CN:

| conformer | shape | relative energy (kJ/mol) |
| --- | --- | --- |
| 1 | H10-N1-C2-C3 65°; N1-C2-C3-O4 10°; C2-C3-C5-C6 128°; C3-C5-C6-O7 54°; C5-C6-O7-H17 -25°; hydrogen bond O7-H···O4 1.90 Å | 0.00 |
| 2 | H10-N1-C2-C3 48°; N1-C2-C3-O4 -4°; C2-C3-C5-C6 -101°; C3-C5-C6-O7 54°; C5-C6-O7-H17 -162°; hydrogen bond O7-H···N9 2.14 Å | 1.19 |
| 3 | H10-N1-C2-C3 -66°; N1-C2-C3-O4 -6°; C2-C3-C5-C6 -97°; C3-C5-C6-O7 62°; C5-C6-O7-H17 -101°; hydrogen bond O7-H···N9 2.02 Å; hydrogen bond N9-H···O4 2.20 Å | 2.54 |
| 4 | H10-N1-C2-C3 57°; N1-C2-C3-O4 0°; C2-C3-C5-C6 -173°; C3-C5-C6-O7 -61°; C5-C6-O7-H17 64°; hydrogen bond O7-H···O4 2.09 Å | 2.75 |
| 5 | H10-N1-C2-C3 -30°; N1-C2-C3-O4 17°; C2-C3-C5-C6 -163°; C3-C5-C6-O7 -61°; C5-C6-O7-H17 57°; hydrogen bond O7-H···O4 2.02 Å | 3.00 |

NCC(=O)C[C@H](O)Oc1ccccc1:

| conformer | shape | relative energy (kJ/mol) |
| --- | --- | --- |
| 1 | H15-N1-C2-C3 58°; N1-C2-C3-O4 -1°; C2-C3-C5-C6 120°; C3-C5-C6-O7 64°; C5-C6-O7-H22 -41°; hydrogen bond O7-H···O4 1.98 Å | 0.00 |
| 2 | H15-N1-C2-C3 27°; N1-C2-C3-O4 -11°; C2-C3-C5-C6 126°; C3-C5-C6-O7 63°; C5-C6-O7-H22 -42°; hydrogen bond O7-H···O4 1.96 Å | 3.14 |
| 3 | H15-N1-C2-C3 -64°; N1-C2-C3-O4 159°; C2-C3-C5-C6 113°; C3-C5-C6-O7 65°; C5-C6-O7-H22 -38°; hydrogen bond O7-H···O4 2.01 Å | 6.46 |
| 4 | H15-N1-C2-C3 -161°; N1-C2-C3-O4 -134°; C2-C3-C5-C6 124°; C3-C5-C6-O7 64°; C5-C6-O7-H22 -41°; hydrogen bond O7-H···O4 1.95 Å | 8.26 |
| 5 | H15-N1-C2-C3 -57°; N1-C2-C3-O4 1°; C2-C3-C5-C6 119°; C3-C5-C6-O7 64°; C5-C6-O7-H22 -41°; hydrogen bond O7-H···O4 1.97 Å | 12.00 |

NCC(=O)C[C@H](O)c1ccc(C(F)(F)F)cc1:

| conformer | shape | relative energy (kJ/mol) |
| --- | --- | --- |
| 1 | H18-N1-C2-C3 60°; N1-C2-C3-O4 0°; C2-C3-C5-C6 118°; C3-C5-C6-O7 65°; C5-C6-O7-H25 -36°; hydrogen bond O7-H···O4 1.97 Å | 0.00 |
| 2 | H18-N1-C2-C3 61°; N1-C2-C3-O4 0°; C2-C3-C5-C6 122°; C3-C5-C6-O7 65°; C5-C6-O7-H25 -38°; hydrogen bond O7-H···O4 1.97 Å | 0.04 |
| 3 | H18-N1-C2-C3 -33°; N1-C2-C3-O4 18°; C2-C3-C5-C6 -163°; C3-C5-C6-O7 -64°; C5-C6-O7-H25 59°; hydrogen bond O7-H···O4 2.04 Å | 0.33 |
| 4 | H18-N1-C2-C3 62°; N1-C2-C3-O4 5°; C2-C3-C5-C6 -153°; C3-C5-C6-O7 -171°; C5-C6-O7-H25 -180° | 4.89 |
| 5 | H18-N1-C2-C3 -71°; N1-C2-C3-O4 149°; C2-C3-C5-C6 -50°; C3-C5-C6-O7 87°; C5-C6-O7-H25 -39°; hydrogen bond O7-H···N1 1.86 Å | 5.06 |